Acidities of CN(C)CC=CC(=O)CN, calculated (isolated molecules, 298.15 K, ±0.02 eV)

ion formed,atom,deprotonation enthalpy (eV)
CN(C)CC=CC(=O)[CH-]N,C,15.511
CN(C)CC=CC(=O)C[NH-],N,16.501